Enthalpies of isomers, computed (isolated molecules, 298.15 K)

C7H6N2 (±0.4 kcal/mol):

isomer: enthalpy above the lowest of these (kcal/mol)
- c1cc2cc[nH]c2cn1: 0.0
- Cc1ccnc(C#N)c1: 5.8
- Cc1cnccc1C#N: 5.3

C7H10O4 (±0.2 kcal/mol):

- CC(=O)O[C@H]1C[C@@H](C)OC1=O: 0.0
- CC(=O)O[C@H]1C[C@H](C)OC1=O: 0.6

C17H18N4O2S (±0.3 kcal/mol):

- COc1cc(/N=C/C=C\c2ccsn2)c(/N=C/[C@H]2CN2)c(OC)c1: 3.2
- COc1cc(/N=C/C=C\c2ccsn2)c(/N=C\[C@H]2CN2)c(OC)c1: 4.0
- COc1cc(/N=C/C=C/c2ccsn2)c(/N=C/[C@H]2CN2)c(OC)c1: 0.0
- COc1cc(/N=C\C=C/c2ccsn2)c(/N=C\[C@H]2CN2)c(OC)c1: 7.6

C6H8BNO3 (±0.2 kcal/mol):

- N#CCCC(=O)/C=C\B(O)O: 0.0
- N#CCCC(=O)/C=C/B(O)O: 0.2

C7H6N4O (±0.5 kcal/mol):

- O/N=C/c1ccc2n[nH]cc2n1: 9.0
- c1ccc(Oc2nn[nH]n2)cc1: 0.0

C10H14O3 (±0.2 kcal/mol):

- C=CC(C=C)OC/C=C/C(=O)OC: 0.0
- C=CC(C=C)OC/C=C\C(=O)OC: 1.4